**Enthalpies of homolysis (calculated, gas phase, 298.15 K, machine-learned potential, ±0.5 kcal/mol)**

O=[N+]([O-])COc1cccc(Cl)c1

{"bond": "C-H", "radicals_formed": "O=[N+]([O-])COc1cc[c]c(Cl)c1 + [H] (hydrogen atom)", "enthalpy_of_homolysis_kcal_per_mol": 115.6}
{"bond": "C-H", "radicals_formed": "O=[N+]([O-])COc1[c]c(Cl)ccc1 + [H] (hydrogen atom)", "enthalpy_of_homolysis_kcal_per_mol": 114.5}
{"bond": "C-H", "radicals_formed": "O=[N+]([O-])COc1[c]ccc(Cl)c1 + [H] (hydrogen atom)", "enthalpy_of_homolysis_kcal_per_mol": 113.3}
{"bond": "C-H", "radicals_formed": "O=[N+]([O-])COc1c[c]cc(Cl)c1 + [H] (hydrogen atom)", "enthalpy_of_homolysis_kcal_per_mol": 113.3}
{"bond": "C-O", "radicals_formed": "[O]C[N+](=O)[O-] + Clc1c[c]ccc1", "enthalpy_of_homolysis_kcal_per_mol": 100.7}
{"bond": "C-Cl", "radicals_formed": "O=[N+]([O-])COc1c[c]ccc1 + [Cl] (chlorine atom)", "enthalpy_of_homolysis_kcal_per_mol": 96.6}
{"bond": "C-H", "radicals_formed": "O=[N+]([O-])[CH]Oc1cccc(Cl)c1 + [H] (hydrogen atom)", "enthalpy_of_homolysis_kcal_per_mol": 95.7}
{"bond": "C-O", "radicals_formed": "[CH2][N+](=O)[O-] + [O]c1cccc(Cl)c1", "enthalpy_of_homolysis_kcal_per_mol": 65.9}
{"bond": "C-N", "radicals_formed": "O=[N+][O-] + [CH2]Oc1cccc(Cl)c1", "enthalpy_of_homolysis_kcal_per_mol": 57.2}

C=CCC(=CC(=O)O)C1CC1

{"bond": "C-H", "radicals_formed": "C=CCC(=[C]C(=O)O)C1CC1 + [H] (hydrogen atom)", "enthalpy_of_homolysis_kcal_per_mol": 111.2}
{"bond": "C-H", "radicals_formed": "[CH]=CCC(=CC(=O)O)C1CC1 + [H] (hydrogen atom)", "enthalpy_of_homolysis_kcal_per_mol": 111.0}
{"bond": "O-H", "radicals_formed": "C=CCC(=CC([O])=O)C1CC1 + [H] (hydrogen atom)", "enthalpy_of_homolysis_kcal_per_mol": 108.9}
{"bond": "C-C", "radicals_formed": "C=CC[C]=CC(=O)O + [CH]1CC1", "enthalpy_of_homolysis_kcal_per_mol": 108.8}
{"bond": "C-H", "radicals_formed": "C=CCC(=CC(=O)O)C1[CH]C1 + [H] (hydrogen atom)", "enthalpy_of_homolysis_kcal_per_mol": 108.5}
{"bond": "C-H", "radicals_formed": "C=[C]CC(=CC(=O)O)C1CC1 + [H] (hydrogen atom)", "enthalpy_of_homolysis_kcal_per_mol": 107.9}
{"bond": "C-O", "radicals_formed": "C=CCC(=C[C]=O)C1CC1 + [OH] (hydroxyl radical)", "enthalpy_of_homolysis_kcal_per_mol": 107.5}
{"bond": "C-C", "radicals_formed": "[CH]=C(CC=C)C1CC1 + O=[C]O", "enthalpy_of_homolysis_kcal_per_mol": 105.9}
{"bond": "C-H", "radicals_formed": "C=CCC(=CC(=O)O)[C]1CC1 + [H] (hydrogen atom)", "enthalpy_of_homolysis_kcal_per_mol": 93.3}
{"bond": "C-C", "radicals_formed": "[CH]=C (vinyl radical) + [CH2]C(=CC(=O)O)C1CC1", "enthalpy_of_homolysis_kcal_per_mol": 86.0}
{"bond": "C-C", "radicals_formed": "[CH2]C=C (allyl radical) + O=C(O)C=[C]C1CC1", "enthalpy_of_homolysis_kcal_per_mol": 82.8}
{"bond": "C-H", "radicals_formed": "C=C[CH]C(=CC(=O)O)C1CC1 + [H] (hydrogen atom)", "enthalpy_of_homolysis_kcal_per_mol": 79.0}

C=CC(CC#N)OC=CC(=C)C

{"bond": "C-C", "radicals_formed": "[CH2]C(C=C)OC=CC(=C)C + [C]#N", "enthalpy_of_homolysis_kcal_per_mol": 121.2}
{"bond": "C-C", "radicals_formed": "[CH]=COC(C=C)CC#N + C=[C]C", "enthalpy_of_homolysis_kcal_per_mol": 114.3}
{"bond": "C-H", "radicals_formed": "[CH]=C(C)C=COC(C=C)CC#N + [H] (hydrogen atom)", "enthalpy_of_homolysis_kcal_per_mol": 112.8}
{"bond": "C-H", "radicals_formed": "[CH]=CC(CC#N)OC=CC(=C)C + [H] (hydrogen atom)", "enthalpy_of_homolysis_kcal_per_mol": 111.9}
{"bond": "C-H", "radicals_formed": "C=[C]C(CC#N)OC=CC(=C)C + [H] (hydrogen atom)", "enthalpy_of_homolysis_kcal_per_mol": 110.3}
{"bond": "C-H", "radicals_formed": "C=CC(CC#N)O[C]=CC(=C)C + [H] (hydrogen atom)", "enthalpy_of_homolysis_kcal_per_mol": 108.9}
{"bond": "C-H", "radicals_formed": "C=CC(CC#N)OC=[C]C(=C)C + [H] (hydrogen atom)", "enthalpy_of_homolysis_kcal_per_mol": 104.4}
{"bond": "C-O", "radicals_formed": "C=CC([O])CC#N + [CH]=CC(=C)C", "enthalpy_of_homolysis_kcal_per_mol": 101.7}
{"bond": "C-C", "radicals_formed": "[CH]=C (vinyl radical) + C=C(C)C=CO[CH]CC#N", "enthalpy_of_homolysis_kcal_per_mol": 98.6}
{"bond": "C-H", "radicals_formed": "C=CC([CH]C#N)OC=CC(=C)C + [H] (hydrogen atom)", "enthalpy_of_homolysis_kcal_per_mol": 94.2}
{"bond": "C-C", "radicals_formed": "C=[C]C=COC(C=C)CC#N + [CH3] (methyl radical)", "enthalpy_of_homolysis_kcal_per_mol": 93.3}
{"bond": "C-H", "radicals_formed": "[CH2]C(=C)C=COC(C=C)CC#N + [H] (hydrogen atom)", "enthalpy_of_homolysis_kcal_per_mol": 90.9}
{"bond": "C-H", "radicals_formed": "C=C[C](CC#N)OC=CC(=C)C + [H] (hydrogen atom)", "enthalpy_of_homolysis_kcal_per_mol": 84.9}
{"bond": "C-C", "radicals_formed": "C=C[CH]OC=CC(=C)C + [CH2]C#N", "enthalpy_of_homolysis_kcal_per_mol": 65.9}
{"bond": "C-O", "radicals_formed": "C=C[CH]CC#N + C=C(C)C=C[O]", "enthalpy_of_homolysis_kcal_per_mol": 43.9}